Torsional profiles (calculated, gas phase, the rest relaxed at each angle, atoms numbered as in the SMILES, hydrogens last, ±0.004 eV)

FC(F)(F)c1ccc(C[SiH3])cc1

C7-C8-C9-Si10 angle (degrees): energy (eV)
0: 0.109
30: 0.086
60: 0.027
90: 0.000
120: 0.028
150: 0.085
180: 0.109
210: 0.085
240: 0.028
270: 0.000
300: 0.027
330: 0.086

C[S@@](=O)c1cccs1

C1-S2-C4-C5 angle (degrees): energy (eV)
0: 0.106
30: 0.085
60: 0.037
90: 0.004
120: 0.004
150: 0.030
180: 0.080
210: 0.044
240: 0.001
270: 0.016
300: 0.059
330: 0.095